# Reaction energies, computed (isolated molecules, 298.15 K, ±0.6 kcal/mol)

| reaction | type | ΔH (kcal/mol) | ΔG (kcal/mol) |
| --- | --- | --- | --- |
| trifluoromethoxycyclopropane, FC(F)(F)OC1CC1 + chlorine, ClCl = FC(F)(F)OC1(Cl)CC1 + hydrogen chloride, Cl | chlorination of a saturated carbon | -26.1 | -25.1 |
| trifluoromethoxycyclopropane, FC(F)(F)OC1CC1 + hydrogen, [H][H] = CC(C)OC(F)(F)F | opening of the three-membered ring with hydrogen | -42.0 | -34.2 |
| trifluoromethoxycyclopropane, FC(F)(F)OC1CC1 + chlorine, ClCl = FC(F)(F)OC1CC1Cl + hydrogen chloride, Cl | chlorination of a saturated carbon | -26.6 | -26.1 |
| trifluoromethoxycyclopropane, FC(F)(F)OC1CC1 + hydrogen, [H][H] = CCCOC(F)(F)F | opening of the three-membered ring with hydrogen | -38.5 | -30.9 |
| CC(=O)OOCF + methane, C = ethane, CC + O=COOCF | exchange of groups with methane | 10.0 | 9.8 |
| CC(=O)OOCF + chlorine, ClCl = CC(=O)OOC(F)Cl + hydrogen chloride, Cl | chlorination of a saturated carbon | -28.2 | -27.5 |
| CC(=O)OOCF + chlorine, ClCl = O=C(CCl)OOCF + hydrogen chloride, Cl | chlorination of a saturated carbon | -21.7 | -20.8 |
| CC(=O)OOCF + hydrogen, [H][H] = acetic acid, CC(=O)O + OCF | reduction of the peroxide with hydrogen | -76.9 | -80.3 |
| CC#CCC(=O)SC + chlorine, ClCl = CC#CCC(=O)SCCl + hydrogen chloride, Cl | chlorination of a saturated carbon | -23.5 | -22.8 |
| CC#CCC(=O)SC + hydrogen, [H][H] = CC=CCC(=O)SC | hydrogenation of the C#C bond to C=C | -40.8 | -31.1 |
| CC#CCC(=O)SC + methane, C = propyne, C#CC + CCC(=O)SC | exchange of groups with methane | 3.1 | 2.7 |
| CC#CCC(=O)SC + hydrogen peroxide, OO = CC#CCC(=O)S(C)=O + water, O | oxidation of the sulfur atom with hydrogen peroxide | -41.8 | -40.4 |
| CC#CCC(=O)SC + chlorine, ClCl = CSC(=O)CC#CCCl + hydrogen chloride, Cl | chlorination of a saturated carbon | -24.0 | -23.1 |